Conformers (calculated, gas phase, atoms numbered as in the SMILES, hydrogens last, from a machine-learned potential, ±0.4 kJ/mol)

CCO[C@H]1CO[C@@](F)(CC)O1

conformer: shape | relative energy (kJ/mol)
- 1: C1-C2-O3-C4 -180°; C2-O3-C4-C5 -179°; O6-C7-C9-C10 61° | 0.00
- 2: C1-C2-O3-C4 -179°; C2-O3-C4-C5 179°; O6-C7-C9-C10 -59° | 2.78
- 3: C1-C2-O3-C4 -179°; C2-O3-C4-C5 179°; O6-C7-C9-C10 -178° | 2.97
- 4: C1-C2-O3-C4 86°; C2-O3-C4-C5 170°; O6-C7-C9-C10 59° | 5.72
- 5: C1-C2-O3-C4 176°; C2-O3-C4-C5 -58°; O6-C7-C9-C10 180° | 7.68

CCO[C@H]1CO[C@]2(OC(F)(F)F)SCSC[C@H]2[C@@H]1Br

- 1: C1-C2-O3-C4 82°; C2-O3-C4-C5 93°; O6-C7-O8-C9 -65°; C7-O8-C9-F10 37°; O3 on C4 equatorial; O8 on C7 axial; S13 on C7 equatorial; C16 on C17 equatorial; Br19 on C18 equatorial; O6 on C7 equatorial; O8 on C7 axial; C18 on C17 equatorial | 0.00
- 2: C1-C2-O3-C4 171°; C2-O3-C4-C5 -79°; O6-C7-O8-C9 -65°; C7-O8-C9-F10 38°; O3 on C4 equatorial; O8 on C7 axial; S13 on C7 equatorial; C16 on C17 equatorial; Br19 on C18 equatorial; O6 on C7 equatorial; O8 on C7 axial; C18 on C17 equatorial | 4.75
- 3: C1-C2-O3-C4 171°; C2-O3-C4-C5 62°; O6-C7-O8-C9 -59°; C7-O8-C9-F10 -85° | 16.42
- 4: C1-C2-O3-C4 179°; C2-O3-C4-C5 95°; O6-C7-O8-C9 -72°; C7-O8-C9-F10 35° | 20.66
- 5: C1-C2-O3-C4 -72°; C2-O3-C4-C5 116°; O6-C7-O8-C9 -72°; C7-O8-C9-F10 35° | 22.60

CCO[C@H]1CO[C@]2(OC(F)(F)F)SCSC[C@@H]2[C@H]1Br

- 1: C1-C2-O3-C4 179°; C2-O3-C4-C5 165°; O6-C7-O8-C9 30°; C7-O8-C9-F10 -77° | 0.00
- 2: C1-C2-O3-C4 -81°; C2-O3-C4-C5 164°; O6-C7-O8-C9 -29°; C7-O8-C9-F10 -164° | 4.35
- 3: C1-C2-O3-C4 177°; C2-O3-C4-C5 77°; O6-C7-O8-C9 -31°; C7-O8-C9-F10 -167° | 5.30
- 4: C1-C2-O3-C4 81°; C2-O3-C4-C5 90°; O6-C7-O8-C9 -29°; C7-O8-C9-F10 -164° | 8.82
- 5: C1-C2-O3-C4 81°; C2-O3-C4-C5 98°; O6-C7-O8-C9 -31°; C7-O8-C9-F10 -47° | 9.52

CCO[C@H]1CO[C@]2(OC(F)(F)F)SCSC[C@@H]2[C@@H]1Br

- 1: C1-C2-O3-C4 179°; C2-O3-C4-C5 119°; O6-C7-O8-C9 -66°; C7-O8-C9-F10 -80°; O3 on C4 equatorial; O8 on C7 axial; S13 on C7 equatorial; C16 on C17 axial; Br19 on C18 equatorial; O6 on C7 axial; O8 on C7 equatorial; C18 on C17 equatorial | 0.00
- 2: C1-C2-O3-C4 82°; C2-O3-C4-C5 95°; O6-C7-O8-C9 -66°; C7-O8-C9-F10 42°; O3 on C4 equatorial; O8 on C7 axial; S13 on C7 equatorial; C16 on C17 axial; Br19 on C18 equatorial; O6 on C7 axial; O8 on C7 equatorial; C18 on C17 equatorial | 3.52
- 3: C1-C2-O3-C4 179°; C2-O3-C4-C5 92°; O6-C7-O8-C9 -73°; C7-O8-C9-F10 35° | 5.90
- 4: C1-C2-O3-C4 170°; C2-O3-C4-C5 -80°; O6-C7-O8-C9 -66°; C7-O8-C9-F10 161°; O3 on C4 equatorial; O8 on C7 axial; S13 on C7 equatorial; C16 on C17 axial; Br19 on C18 equatorial; O6 on C7 axial; O8 on C7 equatorial; C18 on C17 equatorial | 6.91
- 5: C1-C2-O3-C4 83°; C2-O3-C4-C5 94°; O6-C7-O8-C9 -72°; C7-O8-C9-F10 33° | 8.58

CCO[C@H]1CO[C@H]2O[C@H](C)CC[C@H](NS(=O)(=O)c3ccccc3)[C@H]21

- 1: C1-C2-O3-C4 164°; C2-O3-C4-C5 67°; C12-C13-N14-S15 87°; C13-N14-S15-O16 -54°; N14-S15-C18-C19 -94°; hydrogen bond N14-H···O3 1.93 Å | 0.00
- 2: C1-C2-O3-C4 173°; C2-O3-C4-C5 87°; C12-C13-N14-S15 105°; C13-N14-S15-O16 -169°; N14-S15-C18-C19 -85° | 6.18
- 3: C1-C2-O3-C4 165°; C2-O3-C4-C5 67°; C12-C13-N14-S15 95°; C13-N14-S15-O16 -53°; N14-S15-C18-C19 -94°; hydrogen bond N14-H···O3 1.88 Å | 7.43
- 4: C1-C2-O3-C4 -168°; C2-O3-C4-C5 81°; C12-C13-N14-S15 85°; C13-N14-S15-O16 -50°; N14-S15-C18-C19 -96° | 9.01
- 5: C1-C2-O3-C4 175°; C2-O3-C4-C5 76°; C12-C13-N14-S15 83°; C13-N14-S15-O16 -55°; N14-S15-C18-C19 85°; hydrogen bond N14-H···O3 1.86 Å | 9.18

CCO[C@H]1CO[C@H]2O[C@H](C)CC[C@@H](NS(=O)(=O)c3ccccc3)[C@H]21

- 1: C1-C2-O3-C4 175°; C2-O3-C4-C5 165°; C12-C13-N14-S15 -75°; C13-N14-S15-O16 106°; N14-S15-C18-C19 59°; hydrogen bond N14-H···O8 2.16 Å | 0.00
- 2: C1-C2-O3-C4 -84°; C2-O3-C4-C5 160°; C12-C13-N14-S15 -78°; C13-N14-S15-O16 29°; N14-S15-C18-C19 -67°; hydrogen bond N14-H···O8 2.02 Å | 3.90
- 3: C1-C2-O3-C4 -85°; C2-O3-C4-C5 157°; C12-C13-N14-S15 -81°; C13-N14-S15-O16 157°; N14-S15-C18-C19 -73°; hydrogen bond N14-H···O8 2.17 Å | 7.28
- 4: C1-C2-O3-C4 176°; C2-O3-C4-C5 60°; C12-C13-N14-S15 -111°; C13-N14-S15-O16 5°; N14-S15-C18-C19 -79°; hydrogen bond N14-H···O8 2.17 Å | 10.67
- 5: C1-C2-O3-C4 -171°; C2-O3-C4-C5 79°; C12-C13-N14-S15 -92°; C13-N14-S15-O16 -175°; N14-S15-C18-C19 94°; hydrogen bond N14-H···O3 1.93 Å | 16.05